Computed geometry and vibrations (gas phase, Å, at the energy minimum)

**C=C[C@@H](OC(C)=O)C(=O)OC, C7H10O4**

21
C=C[C@@H](OC(C)=O)C(=O)OC C7H10O4
C -0.851 0.687 -3.241
H -1.916 0.672 -3.029
C 1.982 -0.286 -0.241
C 2.781 0.194 0.707
O -0.926 1.292 -0.678
C -1.116 -0.671 1.589
H -0.495 1.713 -3.225
H 3.827 0.365 0.503
H -2.455 -0.611 3.229
H -0.730 -0.623 3.681
C -1.467 -0.243 2.978
H 2.409 0.421 1.694
O -0.148 -0.098 -2.268
H 0.287 -1.590 -0.321
C 0.518 -0.554 -0.067
O 0.142 -0.284 1.270
H -1.447 0.844 3.027
H 2.361 -0.506 -1.231
O -1.825 -1.278 0.831
C -0.287 0.334 -1.010
H -0.642 0.221 -4.197

Vibrational wavenumbers, cm⁻¹: 40, 61, 75, 88, 107, 142, 154, 159, 211, 262, 317, 343, 362, 451, 578, 601, 606, 664, 686, 805, 922, 939, 954, 976, 1018, 1032, 1048, 1057, 1073, 1174, 1186, 1219, 1247, 1273, 1321, 1323, 1390, 1414, 1451, 1479, 1481, 1488, 1497, 1509, 1697, 1808, 1823, 3068, 3069, 3076, 3144, 3153, 3165, 3184, 3185, 3186, 3262
Zero-point energy: 104.4 kcal/mol
Entropy at 298.15 K (vibrations below 60 cm^-1 counted as 60): 464.2 J/(mol K)
Rotational constants (GHz): 1.434, 0.890, 0.631

**CCOc1cnc(S(C)(=O)=O)c([C@@H](C)CC(=O)O)c1C(N)=O, C13H18N2O6S**

40
CCOc1cnc(S(C)(=O)=O)c([C@@H](C)CC(=O)O)c1C(N)=O C13H18N2O6S
H 1.951 -0.748 -3.292
O 2.063 -2.000 0.342
H -3.454 -0.158 -3.602
C -0.228 0.789 0.045
H 3.913 -4.549 1.362
C 0.347 -1.240 1.865
C -0.657 1.930 -0.871
H -0.768 2.789 -0.212
O -3.435 1.165 1.411
C -2.057 1.724 -1.466
H 0.525 -2.015 2.596
C 2.431 -3.010 1.278
H -2.402 0.377 3.880
O -3.376 0.651 -3.081
H 2.712 -2.540 2.224
H 0.392 1.615 -2.765
C 3.588 -3.766 0.678
H -2.914 2.092 4.021
O -1.505 -0.408 -2.494
C -2.152 1.406 3.654
H 0.375 -0.989 -2.602
H 4.423 -3.093 0.494
H -2.816 1.605 -0.689
C -2.234 0.550 -2.380
C 0.326 2.346 -1.962
O 2.825 0.472 -1.298
H 1.578 -3.669 1.457
H 3.296 -4.224 -0.263
S -2.184 1.666 1.911
H -1.175 1.673 4.042
N 1.355 -0.788 -2.485
C 1.076 -1.152 0.688
H -0.026 3.282 -2.394
C -0.867 0.609 1.294
O -1.847 3.042 1.669
C 1.749 -0.084 -1.403
N -0.604 -0.355 2.158
C 0.794 -0.122 -0.226
H 1.324 2.510 -1.564
H -2.343 2.618 -2.020

Vibrational wavenumbers, cm⁻¹: 27, 30, 36, 50, 63, 86, 103, 110, 119, 130, 145, 174, 180, 207, 214, 227, 234, 246, 254, 261, 285, 290, 313, 337, 372, 401, 413, 434, 441, 471, 492, 516, 521, 532, 549, 570, 597, 613, 647, 661, 675, 712, 726, 769, 781, 810, 838, 838, 861, 898, 899, 930, 954, 976, 982, 1013, 1061, 1094, 1123, 1134, 1142, 1152, 1165, 1176, 1181, 1188, 1227, 1279, 1287, 1313, 1319, 1333, 1346, 1347, 1352, 1378, 1381, 1407, 1419, 1428, 1436, 1448, 1449, 1461, 1463, 1491, 1493, 1510, 1512, 1526, 1530, 1594, 1606, 1637, 1758, 1799, 3020, 3052, 3056, 3060, 3066, 3070, 3091, 3104, 3125, 3137, 3146, 3150, 3172, 3209, 3211, 3555, 3698, 3769
Zero-point energy: 198.2 kcal/mol
Entropy at 298.15 K (vibrations below 60 cm^-1 counted as 60): 656.5 J/(mol K)
Rotational constants (GHz): 0.336, 0.218, 0.161

**Cc1cc(CO)cc(NCN2CC[C@@H]3CCCCN[C@@H]3C2)c1, C18H29N3O**

51
Cc1cc(CO)cc(NCN2CC[C@@H]3CCCCN[C@@H]3C2)c1 C18H29N3O
N 0.158 -1.069 0.801
C -0.799 -2.010 -3.425
H 3.342 -1.021 1.925
C 1.816 3.503 3.440
O -3.751 0.399 -5.325
H 1.046 -1.662 2.631
H 0.880 4.525 1.819
C -1.962 -1.591 -1.338
C -0.226 0.241 1.296
H -3.881 -0.638 -1.533
H 3.002 1.414 1.469
H -1.831 -1.398 -5.210
H 2.241 3.542 1.311
H -2.756 -1.080 0.454
N 0.397 2.521 1.678
C 1.372 3.566 1.982
H 1.129 1.333 0.065
H -3.101 1.036 -5.020
H -1.093 0.591 0.732
C 1.295 -1.568 1.559
C 2.480 -0.638 1.376
H 0.000 -2.456 -1.489
H -0.308 2.883 1.052
C -0.951 -2.011 0.878
C -1.864 -1.458 -4.130
H -1.332 -2.093 1.907
H 3.681 2.434 3.364
C 2.141 0.950 3.359
H 2.757 0.166 3.807
H 1.301 -2.454 -3.560
C 2.687 2.306 3.806
H 0.261 -3.621 -4.367
H 2.739 -0.632 0.315
C -4.141 -0.384 -4.208
H -0.517 0.200 2.359
N -2.069 -1.687 0.045
H 1.542 -2.567 1.195
C 2.179 0.792 1.833
C -3.018 -1.026 -2.063
C -2.976 -0.964 -3.448
H 0.910 3.493 4.049
H -0.561 -2.992 0.595
H 2.831 2.300 4.888
H -4.754 -1.185 -4.622
C -0.849 -2.069 -2.032
H 2.360 4.420 3.683
C 0.897 1.261 1.138
H -4.770 0.194 -3.525
H 0.543 -2.048 -5.103
H 1.129 0.813 3.742
C 0.395 -2.560 -4.154

Vibrational wavenumbers, cm⁻¹: 13, 21, 23, 29, 40, 68, 117, 132, 148, 158, 174, 204, 229, 234, 243, 256, 284, 292, 306, 325, 356, 361, 375, 388, 422, 428, 452, 473, 503, 507, 518, 527, 543, 564, 574, 631, 656, 671, 708, 734, 816, 818, 827, 848, 858, 867, 883, 887, 929, 935, 946, 968, 979, 992, 1001, 1006, 1011, 1019, 1031, 1045, 1062, 1071, 1083, 1087, 1097, 1114, 1127, 1152, 1160, 1171, 1182, 1188, 1200, 1210, 1212, 1222, 1247, 1249, 1267, 1279, 1289, 1300, 1313, 1327, 1337, 1339, 1345, 1353, 1359, 1373, 1375, 1382, 1388, 1397, 1401, 1406, 1414, 1419, 1424, 1427, 1444, 1464, 1477, 1479, 1481, 1490, 1494, 1495, 1497, 1500, 1502, 1512, 1512, 1514, 1522, 1555, 1654, 1656, 2908, 2925, 2951, 2957, 2974, 3012, 3016, 3022, 3027, 3028, 3037, 3038, 3055, 3063, 3063, 3064, 3073, 3075, 3082, 3084, 3084, 3104, 3126, 3149, 3184, 3201, 3546, 3634, 3836
Zero-point energy: 286.9 kcal/mol
Entropy at 298.15 K (vibrations below 60 cm^-1 counted as 60): 630.9 J/(mol K)
Rotational constants (GHz): 0.507, 0.123, 0.113